Computed deprotonation enthalpies (gas phase, 298.15 K, from a machine-learned potential, ±1.9 kJ/mol)

CCC(O)O

| ion formed | atom | deprotonation enthalpy (kJ/mol) |
| --- | --- | --- |
| CCC([O-])O | O | 1524 |

CN(C)C(C)(O)O

| ion formed | atom | deprotonation enthalpy (kJ/mol) |
| --- | --- | --- |
| CN(C)C(C)([O-])O | O | 1505 |

CN(C)C(O)(O)CO

| ion formed | atom | deprotonation enthalpy (kJ/mol) |
| --- | --- | --- |
| CN(C)C([O-])(O)CO | O | 1465 |
| CN(C)C(O)(O)C[O-] | O | 1497 |

COC(=O)C(C)(O)O

| ion formed | atom | deprotonation enthalpy (kJ/mol) |
| --- | --- | --- |
| COC(=O)C(C)([O-])O | O | 1490 |

COC(=O)CC(C)(O)O

| ion formed | atom | deprotonation enthalpy (kJ/mol) |
| --- | --- | --- |
| COC(=O)[CH-]C(C)(O)O | C | 1501 |
| COC(=O)CC(C)([O-])O | O | 1509 |

COC(=O)CC(O)O

| ion formed | atom | deprotonation enthalpy (kJ/mol) |
| --- | --- | --- |
| COC(=O)[CH-]C(O)O | C | 1499 |
| COC(=O)CC([O-])O | O | 1507 |